Vibrations, calculated (isolated molecules, harmonic)

C=CC[C@H]1C(=O)OC[C@H]1Oc1ccccc1, C13H14O3:

Vibrational wavenumbers, cm⁻¹: 26, 48, 73, 74, 80, 127, 170, 178, 208, 244, 291, 346, 419, 422, 433, 478, 516, 542, 566, 622, 627, 676, 703, 730, 762, 766, 829, 833, 864, 900, 906, 940, 944, 948, 979, 999, 1006, 1013, 1020, 1026, 1049, 1067, 1094, 1104, 1142, 1165, 1172, 1196, 1200, 1246, 1256, 1266, 1277, 1312, 1322, 1329, 1346, 1360, 1379, 1386, 1414, 1458, 1491, 1493, 1513, 1532, 1637, 1652, 1694, 1854, 3028, 3055, 3063, 3087, 3119, 3139, 3144, 3147, 3186, 3192, 3204, 3211, 3216, 3238
Zero-point energy: 644.6 kJ/mol
Entropy at 298.15 K (vibrations below 60 cm^-1 counted as 60): 500.6 J/(mol K)
Rotational constants (GHz): 0.863, 0.355, 0.292

C=CC[C@H]1C(=O)OC[C@@H]1[Si](C)(C)C, C10H18O2Si:

Vibrational wavenumbers, cm⁻¹: 24, 49, 81, 85, 109, 124, 152, 163, 170, 181, 193, 195, 209, 219, 237, 291, 334, 393, 416, 515, 546, 596, 640, 677, 691, 701, 703, 740, 758, 765, 791, 834, 860, 864, 868, 916, 938, 940, 960, 1030, 1038, 1052, 1078, 1103, 1167, 1178, 1200, 1242, 1268, 1290, 1291, 1296, 1299, 1319, 1322, 1349, 1374, 1403, 1456, 1459, 1460, 1460, 1470, 1472, 1476, 1485, 1527, 1694, 1838, 3010, 3023, 3025, 3026, 3028, 3037, 3048, 3096, 3107, 3108, 3108, 3109, 3111, 3115, 3130, 3139, 3153, 3233
Zero-point energy: 685.6 kJ/mol
Entropy at 298.15 K (vibrations below 60 cm^-1 counted as 60): 533.2 J/(mol K)
Rotational constants (GHz): 0.884, 0.548, 0.417

C=CC[C@H]1C(=O)OC[C@H]1c1ccc(C)cc1, C14H16O2:

Vibrational wavenumbers, cm⁻¹: 22, 33, 48, 63, 90, 97, 154, 167, 180, 217, 265, 303, 341, 365, 411, 413, 423, 496, 528, 556, 598, 647, 666, 699, 717, 745, 787, 823, 837, 856, 869, 921, 935, 941, 963, 970, 989, 1006, 1013, 1025, 1041, 1060, 1065, 1082, 1105, 1136, 1149, 1193, 1212, 1218, 1233, 1243, 1246, 1257, 1289, 1312, 1324, 1334, 1347, 1379, 1387, 1404, 1418, 1451, 1461, 1490, 1496, 1502, 1524, 1558, 1622, 1666, 1695, 1844, 3009, 3040, 3046, 3057, 3090, 3096, 3106, 3128, 3133, 3137, 3144, 3168, 3171, 3184, 3188, 3235
Zero-point energy: 704.9 kJ/mol
Entropy at 298.15 K (vibrations below 60 cm^-1 counted as 60): 516.9 J/(mol K)
Rotational constants (GHz): 0.767, 0.401, 0.322

C=CC[C@H]1C(=O)OC[C@@H]1c1ccc(C)cc1, C14H16O2:

Vibrational wavenumbers, cm⁻¹: 18, 34, 36, 66, 78, 83, 137, 165, 194, 224, 242, 287, 349, 350, 401, 414, 435, 499, 548, 552, 572, 629, 653, 688, 732, 751, 789, 824, 833, 852, 854, 910, 940, 942, 963, 967, 985, 1009, 1033, 1039, 1055, 1065, 1067, 1090, 1112, 1134, 1171, 1180, 1205, 1214, 1234, 1243, 1258, 1281, 1306, 1320, 1326, 1339, 1349, 1375, 1379, 1413, 1419, 1454, 1458, 1483, 1497, 1502, 1529, 1557, 1623, 1666, 1693, 1844, 3025, 3040, 3044, 3052, 3062, 3092, 3107, 3129, 3138, 3138, 3155, 3163, 3167, 3181, 3184, 3233
Zero-point energy: 704.8 kJ/mol
Entropy at 298.15 K (vibrations below 60 cm^-1 counted as 60): 521.3 J/(mol K)
Rotational constants (GHz): 0.974, 0.311, 0.264

C=CC[C@H]1C(=O)OC[C@H]1c1ccc(Cl)cc1, C13H13ClO2:

Vibrational wavenumbers, cm⁻¹: 31, 43, 59, 87, 97, 147, 156, 178, 207, 255, 297, 330, 340, 405, 413, 417, 462, 520, 554, 589, 637, 643, 667, 714, 747, 769, 799, 843, 848, 868, 921, 934, 943, 963, 970, 987, 1010, 1025, 1035, 1060, 1081, 1102, 1123, 1130, 1148, 1192, 1207, 1217, 1232, 1242, 1255, 1288, 1306, 1320, 1330, 1339, 1378, 1384, 1404, 1447, 1461, 1490, 1524, 1534, 1619, 1647, 1696, 1846, 3010, 3047, 3059, 3092, 3096, 3134, 3137, 3145, 3183, 3186, 3211, 3213, 3236
Zero-point energy: 608.1 kJ/mol
Entropy at 298.15 K (vibrations below 60 cm^-1 counted as 60): 505.4 J/(mol K)
Rotational constants (GHz): 0.750, 0.299, 0.253

C=CC[C@H]1C(=O)OC[C@@H]1c1ccco1, C11H12O3:

Vibrational wavenumbers, cm⁻¹: 38, 44, 76, 82, 92, 141, 195, 226, 234, 330, 350, 403, 433, 527, 563, 609, 621, 685, 696, 750, 751, 790, 823, 845, 874, 881, 900, 940, 943, 949, 966, 1030, 1033, 1054, 1070, 1084, 1107, 1112, 1170, 1179, 1183, 1213, 1235, 1263, 1278, 1289, 1315, 1320, 1339, 1368, 1375, 1410, 1427, 1458, 1483, 1530, 1554, 1650, 1693, 1847, 3036, 3047, 3066, 3076, 3093, 3138, 3144, 3155, 3233, 3258, 3269, 3294
Zero-point energy: 554.1 kJ/mol
Entropy at 298.15 K (vibrations below 60 cm^-1 counted as 60): 469.6 J/(mol K)
Rotational constants (GHz): 1.058, 0.521, 0.404